Deprotonation enthalpies of CN(C[N+](=O)[O-])C(=O)CC(C)(C)C, calculated (gas phase, 298.15 K, machine-learned potential, ±0.6 kcal/mol)

| ion formed | atom | deprotonation enthalpy (kcal/mol) |
| --- | --- | --- |
| CN([CH-][N+](=O)[O-])C(=O)CC(C)(C)C | C | 344.0 |
| CN(C[N+](=O)[O-])C(=O)[CH-]C(C)(C)C | C | 358.7 |